# Calculated conformers (gas phase, atoms numbered as in the SMILES, hydrogens last, ±0.4 kJ/mol)

## OCC[C@H]1CCC=C1B(O)O

{"conformer": "1", "shape": "H12-O1-C2-C3 -165°; O1-C2-C3-C4 -54°; C2-C3-C4-C5 -174°; C7-C8-B9-O10 -3°; C8-B9-O10-H23 -179°; hydrogen bond O11-H···O1 1.88 Å", "delta_e_kj_per_mol": 0.00}
{"conformer": "2", "shape": "H12-O1-C2-C3 59°; O1-C2-C3-C4 -179°; C2-C3-C4-C5 76°; C7-C8-B9-O10 -4°; C8-B9-O10-H23 0°", "delta_e_kj_per_mol": 19.68}
{"conformer": "3", "shape": "H12-O1-C2-C3 173°; O1-C2-C3-C4 -82°; C2-C3-C4-C5 -69°; C7-C8-B9-O10 -165°; C8-B9-O10-H23 -179°", "delta_e_kj_per_mol": 23.81}
{"conformer": "4", "shape": "H12-O1-C2-C3 -58°; O1-C2-C3-C4 -179°; C2-C3-C4-C5 -59°; C7-C8-B9-O10 -179°; C8-B9-O10-H23 -180°", "delta_e_kj_per_mol": 32.18}

## NCCC(CO)CO

{"conformer": "1", "shape": "H9-N1-C2-C3 -180°; N1-C2-C3-C4 65°; C2-C3-C4-C5 -69°; C3-C4-C5-O6 85°; C4-C5-O6-H18 -66°; hydrogen bond O6-H···N1 1.89 Å", "delta_e_kj_per_mol": 0.00}
{"conformer": "2", "shape": "H9-N1-C2-C3 163°; N1-C2-C3-C4 59°; C2-C3-C4-C5 -108°; C3-C4-C5-O6 60°; C4-C5-O6-H18 61°; hydrogen bond O6-H···O8 2.04 Å; hydrogen bond O8-H···N1 1.82 Å", "delta_e_kj_per_mol": 1.33}
{"conformer": "3", "shape": "H9-N1-C2-C3 -179°; N1-C2-C3-C4 76°; C2-C3-C4-C5 -69°; C3-C4-C5-O6 73°; C4-C5-O6-H18 -65°; hydrogen bond O6-H···N1 1.86 Å", "delta_e_kj_per_mol": 6.66}
{"conformer": "4", "shape": "H9-N1-C2-C3 -73°; N1-C2-C3-C4 59°; C2-C3-C4-C5 65°; C3-C4-C5-O6 -165°; C4-C5-O6-H18 -48°; hydrogen bond O6-H···O8 1.97 Å", "delta_e_kj_per_mol": 12.89}
{"conformer": "5", "shape": "H9-N1-C2-C3 -72°; N1-C2-C3-C4 59°; C2-C3-C4-C5 55°; C3-C4-C5-O6 61°; C4-C5-O6-H18 178°; hydrogen bond O8-H···O6 2.01 Å", "delta_e_kj_per_mol": 14.90}

## COC(=O)Cc1ccc(OC)cc1

{"conformer": "1", "shape": "C1-O2-C3-O4 -2°; O2-C3-C5-C6 -87°; C3-C5-C6-C7 -78°; C8-C9-O10-C11 0°", "delta_e_kj_per_mol": 0.00}
{"conformer": "2", "shape": "C1-O2-C3-O4 -2°; O2-C3-C5-C6 -90°; C3-C5-C6-C7 -62°; C8-C9-O10-C11 -180°", "delta_e_kj_per_mol": 0.14}
{"conformer": "3", "shape": "C1-O2-C3-O4 -2°; O2-C3-C5-C6 -81°; C3-C5-C6-C7 91°; C8-C9-O10-C11 0°", "delta_e_kj_per_mol": 0.32}
{"conformer": "4", "shape": "C1-O2-C3-O4 -1°; O2-C3-C5-C6 158°; C3-C5-C6-C7 71°; C8-C9-O10-C11 -2°", "delta_e_kj_per_mol": 2.57}
{"conformer": "5", "shape": "C1-O2-C3-O4 0°; O2-C3-C5-C6 -171°; C3-C5-C6-C7 -82°; C8-C9-O10-C11 0°", "delta_e_kj_per_mol": 2.97}

## Fc1ccc([C@@H]2CC[C@@H](C(F)F)CC2)cc1

{"conformer": "1", "shape": "C4-C5-C6-C7 60°; C8-C9-C10-F11 -178°; C5 on C6 equatorial; C10 on C9 equatorial", "delta_e_kj_per_mol": 0.00}
{"conformer": "2", "shape": "C4-C5-C6-C7 -123°; C8-C9-C10-F11 180°", "delta_e_kj_per_mol": 28.61}
{"conformer": "3", "shape": "C4-C5-C6-C7 60°; C8-C9-C10-F11 -64°", "delta_e_kj_per_mol": 30.26}